Electron affinities of radicals (calculated, isolated molecules, 298.15 K, ±3 kJ/mol):

radical: anion; electron affinity (kJ/mol)
[CH2]S(=O)(=O)CC(Cl)P(C)C: [CH2-]S(=O)(=O)CC(Cl)P(C)C; 237
COc1ccc2cc(C([NH])CCC3CC3P(C)C)ncc2c1: COc1ccc2cc(C([NH-])CCC3CC3P(C)C)ncc2c1; 137